One bond to hydrogen stretched or pressed: computed positions (Å) and forces (eV/Å, ±0.009); atoms in the order of the SMILES, hydrogens last

| molecule | bond | relaxed length (Å) | length (Å) | force on H, away from its neighbour (eV/Å) | energy above the relaxed shape (eV) |
| --- | --- | --- | --- | --- | --- |
| CO/C(CN(C)C)=N/COC(F)(F)F | C9–H27 | 1.084 | 0.954 | 6.561 | 0.377 |
| C=CCC[C@@](O)(OC)c1ccc(N)cc1 | C8–H26 | 1.089 | 1.416 | -4.435 | 0.986 |

CO/C(CN(C)C)=N/COC(F)(F)F:

atom x y z Fx Fy Fz
C1 3.102 0.132 -1.083 -0.005 0.048 -0.008
O2 1.746 0.197 -1.526 -0.002 -0.004 -0.028
C3 0.819 0.168 -0.555 0.025 -0.008 0.042
C4 -0.573 0.306 -1.120 0.034 0.022 -0.032
N5 -1.426 -0.791 -0.700 0.000 -0.010 0.035
C6 -2.800 -0.531 -1.091 -0.034 -0.007 -0.005
C7 -0.965 -2.047 -1.269 -0.024 0.009 -0.028
N8 1.157 0.036 0.659 0.044 0.058 -0.110
C9 0.142 0.035 1.669 1.686 5.900 -1.381
O10 0.701 0.540 2.895 0.011 0.117 0.039
C11 0.587 1.857 3.071 0.016 -0.040 -0.001
F12 1.095 2.574 2.061 -0.003 -0.003 0.005
F13 1.225 2.190 4.180 0.011 0.014 0.014
F14 -0.691 2.251 3.197 -0.007 0.003 0.000
H15 3.702 0.200 -1.983 -0.001 -0.008 0.001
H16 3.286 -0.804 -0.562 0.004 -0.027 0.014
H17 3.319 0.956 -0.408 -0.004 -0.010 0.000
H18 -0.497 0.385 -2.213 -0.002 -0.002 0.015
H19 -1.002 1.240 -0.749 -0.008 0.000 0.008
H20 -3.436 -1.344 -0.745 0.011 0.010 -0.006
H21 -2.915 -0.442 -2.182 0.006 0.000 0.005
H22 -3.145 0.396 -0.633 0.009 -0.010 0.000
H23 0.056 -2.247 -0.948 0.024 -0.009 0.009
H24 -1.601 -2.857 -0.920 0.000 0.004 0.002
H25 -0.984 -2.034 -2.369 -0.002 -0.002 0.002
H26 -0.744 0.617 1.421 0.011 0.101 -0.027
H27 -0.122 -0.858 1.877 -1.801 -6.143 1.436

C=CCC[C@@](O)(OC)c1ccc(N)cc1:

atom x y z Fx Fy Fz
C1 -3.829 -2.078 -0.953 0.007 -0.015 0.038
C2 -3.275 -1.786 0.225 -0.022 -0.005 -0.021
C3 -2.955 -0.398 0.691 0.023 0.003 -0.010
C4 -1.473 -0.164 0.996 -0.010 -0.017 -0.020
C5 -0.549 -0.184 -0.225 0.095 -0.164 0.070
O6 -0.480 -1.459 -0.812 -0.035 0.026 0.124
O7 -1.105 0.756 -1.126 0.216 -0.065 -0.601
C8 -0.397 0.890 -2.349 -0.079 -3.157 -1.427
C9 0.860 0.204 0.179 -0.012 -0.021 -0.020
C10 1.883 -0.732 0.283 -0.002 0.024 0.004
C11 3.156 -0.351 0.688 0.016 -0.031 -0.004
C12 3.437 0.979 0.997 -0.031 0.017 -0.005
N13 4.702 1.356 1.457 -0.009 0.055 -0.004
C14 2.409 1.920 0.894 0.036 0.018 0.005
C15 1.141 1.533 0.492 -0.003 0.013 0.006
H16 -4.048 -3.098 -1.236 0.006 0.016 -0.003
H17 -4.084 -1.296 -1.656 0.004 0.002 -0.011
H18 -3.027 -2.595 0.907 0.000 0.006 -0.007
H19 -3.293 0.327 -0.048 -0.001 -0.012 0.007
H20 -3.510 -0.210 1.613 -0.015 0.005 0.012
H21 -1.361 0.807 1.477 -0.001 0.016 0.004
H22 -1.099 -0.916 1.694 0.004 0.007 -0.002
H23 -1.385 -1.760 -0.953 -0.002 -0.003 -0.005
H24 -0.956 1.605 -2.946 -0.051 -0.257 -0.120
H25 0.613 1.266 -2.183 0.059 -0.315 -0.094
H26 -0.322 -0.348 -3.032 -0.192 3.919 2.070
H27 1.682 -1.763 0.036 -0.002 -0.009 -0.003
H28 3.941 -1.093 0.765 -0.009 0.009 -0.001
H29 4.931 2.321 1.282 -0.006 -0.037 0.013
H30 5.445 0.748 1.156 0.015 -0.016 -0.005
H31 2.610 2.958 1.131 -0.007 -0.013 0.000
H32 0.358 2.275 0.401 0.010 0.002 0.009